Calculated positions (Å), displacements from the relaxed shape (Å), forces (eV/Å, ±0.009) and work on the way back, half of force times distance (eV), a distorted molecule. Atoms in the order of the SMILES, hydrogens last

C=Cc1ccc(-c2cccs2)[nH]1

{"atoms": ["C", "C", "C", "C", "C", "C", "C", "C", "C", "C", "S", "N", "H", "H", "H", "H", "H", "H", "H", "H", "H"],
 "positions": [[-3.06, 1.38, 1.8], [-2.57, 1.9, 0.56], [-1.49, 1.37, -0.16], [-0.9, 1.84, -1.37], [0.18, 1.11, -1.69], [0.31, 0.18, -0.66], [1.38, -0.8, -0.46], [1.51, -1.69, 0.64], [2.59, -2.7, 0.44], [3.3, -2.38, -0.67], [2.59, -1.06, -1.58], [-0.7, 0.35, 0.31], [-2.49, 0.65, 2.28], [-3.89, 1.8, 2.23], [-3.12, 2.77, 0.07], [-1.4, 2.72, -1.96], [0.8, 1.15, -2.46], [0.84, -1.84, 1.48], [2.84, -3.41, 1.16], [4.22, -2.91, -1.15], [-0.8, -0.07, 1.14]],
 "displacements": [[-0.02, -0.03, 0.03], [0.03, 0.02, -0.04], [-0.03, -0.03, -0.01], [0.06, 0.0, -0.01], [0.01, 0.06, -0.02], [-0.04, 0.03, -0.02], [0.04, 0.08, -0.02], [0.03, 0.07, 0.04], [0.0, -0.07, -0.01], [0.01, 0.02, 0.02], [0.0, 0.06, 0.02], [-0.05, -0.02, 0.04], [0.06, 0.05, -0.01], [0.01, -0.05, -0.02], [0.0, 0.07, -0.06], [-0.03, 0.08, -0.01], [0.0, 0.02, 0.09], [0.04, -0.04, 0.03], [-0.02, -0.02, -0.01], [0.05, -0.01, -0.09], [-0.03, 0.06, 0.01]],
 "forces": [[2.81, 1.56, -4.89], [-3.1, 0.11, 2.7], [1.33, 0.47, -0.88], [-4.75, 3.61, 0.08], [-0.7, -2.39, 3.74], [0.73, -1.09, 1.6], [-1.27, -0.88, 2.56], [0.78, -1.28, -1.3], [-1.37, 3.63, -0.9], [1.46, -0.86, -1.79], [1.34, -0.81, -0.4], [1.54, 2.67, -6.44], [0.32, -1.0, 0.74], [-1.84, 0.86, 1.15], [0.73, -1.26, 0.73], [1.25, -1.98, 1.27], [2.53, 0.37, -3.39], [-0.06, 0.53, -0.3], [0.34, -1.2, 0.96], [-1.85, 1.07, 1.1], [-0.23, -2.14, 3.68]],
 "work": [[0.12], [0.1], [0.02], [0.14], [0.11], [0.05], [0.09], [0.06], [0.12], [0.02], [0.03], [0.19], [0.02], [0.04], [0.07], [0.1], [0.15], [0.02], [0.0], [0.1], [0.04]]}

Sum of the work: 1.60 eV. Energy above the relaxed shape: 1.61 eV